Isomers (calculated, gas phase, 298.15 K)

**C15H18S (±1.1 kJ/mol)**

isomer: relative enthalpy (kJ/mol)
C=C[C@@H](S/C=C\C1CCC1)c1ccccc1: 0
C=C[C@@H](S/C=C/C1CCC1)c1ccccc1: 0

**C8H11NO2S2 (±1 kJ/mol)**

C/N=C(/CS(C)(=O)=O)c1cccs1: 0
C/N=C(\CS(C)(=O)=O)c1cccs1: 1

**C18H22N4O (±4 kJ/mol)**

C[C@@H](c1ncncc1C(=O)Nc1ccccc1)[C@H]1CCCNC1: 0
CC(=O)Nc1cccc(CN[C@@H]2CCCc3nnccc3C2)c1: 71
O=C(Nc1nncc2ccccc12)N[C@@H]1CCCC[C@H]2C[C@H]2C1: 77
C(=N/[C@@H]1C[C@H]2CCCCCC[C@@H]2O1)/c1ncc2ccncc2n1: 124
O=C(Cc1c[nH]c2c1CCCC2)[C@@H]1CCCc2cnnnc2C1: 164
c1ccc2cc(CO[C@@H]3C[C@@H]4CNCN[C@]45C[C@@H]5N3)ncc2c1: 169
CN(C)c1cccc(/N=N/c2ccc([C@@H](O)C3(C)CC3)cn2)c1: 279
CN(c1cccnc1)[C@@H]1CC[C@H](C#CNO)[C@]2(C#N)CCC[C@@H]12: 402

**C11H21N3O4S (±3 kJ/mol)**

CN(CC(N)=O)[C@@H]1C[C@@H]2COCN[C@@H]2[C@@H]1S(C)(=O)=O: 0
C[C@@]1(N[C@@]2(O)COCC[C@@H]2S)N[C@H](C=O)OC[C@@H]1N: 51